Computed deprotonation enthalpies of C=C(C)C(N)(C#N)CO (gas phase, 298.15 K, ±0.5 kcal/mol):

ion formed,atom,deprotonation enthalpy (kcal/mol)
C=C(C)C(N)(C#N)C[O-],O,355.3
C=C(C)C([NH-])(C#N)CO,N,362.7